Calculated electron affinities of radicals (gas phase, 298.15 K, ±0.5 kcal/mol):

radical,anion,electron affinity (kcal/mol)
[NH]Cc1conc1Br,[NH-]Cc1conc1Br,31.2
[CH2]C(=O)C(O)CCO,[CH2-]C(=O)C(O)CCO,53.4
CC(=O)[C](O)CCO,CC(=O)[C-](O)CCO,37.5
CC(=O)C([O])CCO,CC(=O)C([O-])CCO,64.2
CC(=O)C(O)CC[O],CC(=O)C(O)CC[O-],58.2